Conformers (computed, isolated molecules, atoms numbered as in the SMILES, hydrogens last, machine-learned potential, ±0.004 eV)

**CC(=O)Oc1cnc(S(C)(=O)=O)cn1**

conformer	shape	relative energy (eV)
1	C1-C2-O4-C5 -180°; C2-O4-C5-C6 -62°; N7-C8-S9-C10 53°	0.000
2	C1-C2-O4-C5 173°; C2-O4-C5-C6 106°; N7-C8-S9-C10 51°	0.025
3	C1-C2-O4-C5 171°; C2-O4-C5-C6 114°; N7-C8-S9-C10 52°	0.025
4	C1-C2-O4-C5 -32°; C2-O4-C5-C6 152°; N7-C8-S9-C10 56°	0.142
5	C1-C2-O4-C5 -32°; C2-O4-C5-C6 152°; N7-C8-S9-C10 -54°	0.156

**CC(=O)O[C@H](CN)CC#N**

conformer	shape	relative energy (eV)
1	C1-C2-O4-C5 179°; C2-O4-C5-C6 -158°; O4-C5-C6-N7 -61°; C5-C6-N7-H17 73°; O4-C5-C8-C9 -178°	0.000
2	C1-C2-O4-C5 -179°; C2-O4-C5-C6 -160°; O4-C5-C6-N7 176°; C5-C6-N7-H17 159°; O4-C5-C8-C9 58°	0.007
3	C1-C2-O4-C5 -175°; C2-O4-C5-C6 -90°; O4-C5-C6-N7 -62°; C5-C6-N7-H17 -174°; O4-C5-C8-C9 -61°	0.030
4	C1-C2-O4-C5 -179°; C2-O4-C5-C6 -86°; O4-C5-C6-N7 -60°; C5-C6-N7-H17 73°; O4-C5-C8-C9 -176°	0.031
5	C1-C2-O4-C5 178°; C2-O4-C5-C6 -158°; O4-C5-C6-N7 63°; C5-C6-N7-H17 64°; O4-C5-C8-C9 -178°	0.041

**CCC[P@](CCO[C@H]1CCc2c(Cl)ccnc21)c1ccccc1**

conformer	shape	relative energy (eV)
1	C1-C2-C3-P4 175°; C2-C3-P4-C5 172°; C3-P4-C5-C6 79°; P4-C5-C6-O7 -76°; C5-C6-O7-C8 158°	0.000
2	C1-C2-C3-P4 -180°; C2-C3-P4-C5 -62°; C3-P4-C5-C6 -60°; P4-C5-C6-O7 65°; C5-C6-O7-C8 -176°	0.028
3	C1-C2-C3-P4 176°; C2-C3-P4-C5 172°; C3-P4-C5-C6 -166°; P4-C5-C6-O7 -47°; C5-C6-O7-C8 -57°	0.055
4	C1-C2-C3-P4 -63°; C2-C3-P4-C5 -67°; C3-P4-C5-C6 -47°; P4-C5-C6-O7 -162°; C5-C6-O7-C8 168°	0.065
5	C1-C2-C3-P4 175°; C2-C3-P4-C5 44°; C3-P4-C5-C6 78°; P4-C5-C6-O7 -70°; C5-C6-O7-C8 170°	0.095

**C=C[C@]1(/N=C/c2ccc3c(c2)NCC3)CCCCCN1**

conformer	shape	relative energy (eV)
1	C1-C2-C3-N4 -133°; C2-C3-N4-C5 136°; N4-C5-C6-C7 -177°	0.000
2	C1-C2-C3-N4 -4°; C2-C3-N4-C5 136°; N4-C5-C6-C7 -180°	0.004
3	C1-C2-C3-N4 -3°; C2-C3-N4-C5 136°; N4-C5-C6-C7 0°	0.032
4	C1-C2-C3-N4 127°; C2-C3-N4-C5 130°; N4-C5-C6-C7 -178°	0.056

**O=[N+]([O-])c1nnc(CS)o1**

conformer	shape	relative energy (eV)
1	O1-N2-C4-N5 6°; N6-C7-C8-S9 -102°; C7-C8-S9-H13 67°	0.000
2	O1-N2-C4-N5 -179°; N6-C7-C8-S9 -110°; C7-C8-S9-H13 -70°	0.005
3	O1-N2-C4-N5 4°; N6-C7-C8-S9 -110°; C7-C8-S9-H13 -172°	0.088

**C[C@H](CP(C)C)OC(=O)CO**

conformer	shape	relative energy (eV)
1	C1-C2-C3-P4 -175°; C2-C3-P4-C5 -176°; C1-C2-O7-C8 -138°; C2-O7-C8-O9 6°; O7-C8-C10-O11 -174°; hydrogen bond O11-H···O9 2.08 Å	0.000
2	C1-C2-C3-P4 -180°; C2-C3-P4-C5 93°; C1-C2-O7-C8 -82°; C2-O7-C8-O9 1°; O7-C8-C10-O11 -178°; hydrogen bond O11-H···O9 2.07 Å	0.019
3	C1-C2-C3-P4 -60°; C2-C3-P4-C5 177°; C1-C2-O7-C8 -157°; C2-O7-C8-O9 -1°; O7-C8-C10-O11 180°; hydrogen bond O11-H···O9 2.07 Å	0.030
4	C1-C2-C3-P4 175°; C2-C3-P4-C5 -178°; C1-C2-O7-C8 -88°; C2-O7-C8-O9 1°; O7-C8-C10-O11 -179°; hydrogen bond O11-H···O9 2.07 Å	0.036
5	C1-C2-C3-P4 64°; C2-C3-P4-C5 164°; C1-C2-O7-C8 -81°; C2-O7-C8-O9 0°; O7-C8-C10-O11 -179°; hydrogen bond O11-H···O9 2.07 Å	0.049